Computed geometry (gas phase, Å, at the energy minimum):

C=C(C)C(=S)COc1ccccc1, C11H12OS

25
C=C(C)C(=S)COc1ccccc1 C11H12OS
C 0.7524 2.6040 -0.9932
O -1.0998 -0.5797 -1.1196
C 0.7621 0.1636 -2.3105
H -2.6846 -1.2801 -0.1296
H -0.5993 -2.5948 -0.1404
H -0.2922 -1.5076 3.7996
H 0.7422 3.5520 -0.4739
C -0.2016 0.4272 -1.3372
H 2.4572 0.9106 -3.3718
H -0.9470 1.8688 0.0873
H -2.5787 0.4822 -0.1241
H 1.1756 -2.1178 3.0135
C -0.0925 -2.4940 0.8055
S -1.9568 0.5346 2.4861
C 0.3884 -1.3692 2.9609
C 1.7131 1.1225 -2.6170
C 1.7149 2.3510 -1.9586
H 0.6397 -3.2467 1.0634
H 2.4585 3.0971 -2.1973
C -0.2119 1.6486 -0.6716
C -1.3736 -0.4827 1.3495
H 0.7453 -0.7937 -2.8113
C -1.9992 -0.4365 -0.0383
C -0.3409 -1.4802 1.6549
H 0.8286 -0.3794 3.0736

Rotational constants (GHz): 1.163, 0.459, 0.418

C=C(C)C(C)=S, C5H8S

14
C=C(C)C(C)=S C5H8S
H -1.1650 -1.4500 -1.6533
C 0.4046 -0.9579 1.0924
H 1.2017 -0.4096 1.5700
C -1.3740 -1.2675 -0.6004
H 1.3070 2.5788 -0.3856
H -2.3150 -0.7211 -0.5597
C 1.1716 1.6352 0.1312
H 2.1065 1.0744 0.1046
H 0.9348 1.8310 1.1777
C -0.2701 -0.4755 0.0341
H 0.1608 -1.9280 1.5019
C 0.0660 0.8494 -0.5194
S -0.7358 1.4609 -1.8043
H -1.4929 -2.2202 -0.0891

Rotational constants (GHz): 3.954, 2.534, 1.574

C=C(C)CC(=S)C(=O)OC, C7H10O2S

20
C=C(C)CC(=S)C(=O)OC C7H10O2S
S -0.9547 2.4589 -1.1400
H -0.4629 -2.4722 -2.0970
C -0.7344 -1.6481 -2.7512
H -1.7838 -1.7337 -3.0194
C -0.9147 1.0849 -0.2903
H -1.4688 0.3495 1.6109
O -0.4965 -0.3959 -2.0934
H -0.7500 1.9815 1.6230
H 1.8633 1.6563 0.2222
H 1.7532 -1.3561 1.9921
H -0.0897 -1.5339 1.9599
O -1.8933 -1.0752 -0.4685
C 0.7828 -0.9104 1.8214
H -0.1091 -1.6318 -3.6355
C -1.1588 -0.2489 -0.9510
H 1.8028 2.1246 1.9101
C 1.8502 1.2644 1.2405
C -0.6879 0.9840 1.1920
H 2.7830 0.7349 1.4199
C 0.6693 0.3673 1.4542

Rotational constants (GHz): 1.317, 0.936, 0.688

C=C(C)CC(=S)C1CCC1, C9H14S

24
C=C(C)CC(=S)C1CCC1 C9H14S
H -2.3699 -0.2595 2.3394
C -2.0317 0.7277 2.0290
H -0.1400 0.9503 -1.8252
C 2.1128 -1.5873 -1.1110
H 2.9747 -1.1848 -1.6458
C -0.2387 0.4131 0.8981
C -1.7087 0.7533 0.5197
S 1.9860 1.9943 0.6288
C 0.8522 -0.9222 -1.5748
H -1.0590 -1.0957 -2.4489
H 1.6254 1.0494 -1.9259
H -0.1264 -0.6753 0.8958
H -2.2322 0.0625 -0.1369
C -0.1617 -1.5996 -2.1163
C -0.5266 0.9278 2.3174
H 2.0733 -2.6623 -1.2700
H -2.7216 1.4775 2.4069
H 2.2880 -1.3974 -0.0502
H -0.1131 -2.6721 -2.2459
C 0.7957 0.5758 -1.4013
H -0.0828 0.3874 3.1495
H -1.7759 1.7644 0.1173
C 0.8467 0.9910 0.0525
H -0.2664 1.9818 2.3977

Rotational constants (GHz): 1.363, 0.898, 0.632

C=C(C)CC([SiH3])=S, C5H10SSi

17
C=C(C)CC([SiH3])=S C5H10SSi
H -0.2953 -0.8313 1.7507
C 1.3299 -1.3978 -0.1650
S -2.3419 1.7118 0.5686
H 0.3041 3.2977 1.5518
C -0.5713 -0.9204 -1.6983
H -1.4502 -1.5657 -1.7384
C -0.7820 -0.5410 0.8169
Si 0.6501 2.0103 0.9314
C 0.0703 -0.9951 -0.3464
H 1.9478 -1.6931 -1.0018
H 0.1209 -1.2249 -2.4799
H 1.7698 -1.4435 0.8220
H 1.6552 1.3030 1.7517
H 1.1976 2.2276 -0.4208
C -0.9171 0.9627 0.7940
H -0.9141 0.0934 -1.9116
H -1.7736 -0.9937 0.7753

Rotational constants (GHz): 2.244, 1.305, 0.968